Calculated bonds broken and formed (isolated molecules, 298.15 K, bond dissociation enthalpies in kcal/mol, from a machine-learned potential, ±0.5 kcal/mol)

C=CN(O)c1nnns1 + water, O -> Oc1nnns1 + C=CNO
Broken: C-N in C=CN(O)c1nnns1 79.1, O-H in water, O 118.6
Formed: C-O in Oc1nnns1 115.7, N-H in C=CNO 73.6
ΔH = 197.7 - 189.3 = 8.4 kcal/mol

C=Cc1[nH]nnc1F + ammonia, N -> NF + C=Cc1cnn[nH]1
Broken: F-C in C=Cc1[nH]nnc1F 129.2, N-H in ammonia, N 107.2
Formed: F-N in NF 69.7, C-H in C=Cc1cnn[nH]1 119.7
ΔH = 236.4 - 189.4 = 47.0 kcal/mol